**Computed geometry (gas phase, Å, at the energy minimum)**

22
C6H10BN2O2P
O -0.100 -1.898 2.444
C -0.650 2.358 -0.583
C -0.302 -1.651 -2.091
H -1.325 -1.916 -1.831
B -0.568 -0.633 2.492
H 2.916 -0.458 -0.493
C -0.068 0.226 -0.026
H 0.138 -2.484 -2.639
H 2.701 -1.571 -1.846
H 2.048 0.083 -1.952
H 0.259 -2.136 1.578
C -1.141 2.561 0.705
C -0.556 0.414 1.277
H -1.384 0.724 3.538
N -0.117 1.200 -0.950
H -0.302 -0.758 -2.714
P 0.672 -1.378 -0.566
H -1.575 3.509 0.992
H -0.691 3.144 -1.326
O -1.096 -0.188 3.656
N -1.095 1.607 1.623
C 2.236 -0.759 -1.288

Structure: CP(C)c1nccnc1B(O)O